# Vibrations (calculated, gas phase, harmonic)

## COC[C@H](Br)CNC(C)=O, C6H12BrNO2

Vibrational wavenumbers, cm⁻¹: 36, 47, 76, 85, 94, 131, 161, 194, 220, 275, 303, 351, 407, 424, 468, 586, 608, 638, 716, 852, 905, 987, 999, 1010, 1059, 1061, 1127, 1157, 1176, 1190, 1199, 1242, 1255, 1279, 1316, 1359, 1392, 1407, 1425, 1473, 1479, 1481, 1496, 1501, 1514, 1522, 1563, 1747, 3004, 3011, 3052, 3057, 3071, 3081, 3122, 3130, 3135, 3147, 3159, 3651
Zero-point energy: 4.997 eV
Entropy at 298.15 K (vibrations below 60 cm^-1 counted as 60): 471.4 J/(mol K)
Rotational constants (GHz): 1.058, 0.645, 0.453

## COC[C@H](Br)COC(F)(F)F, C5H8BrF3O2

Vibrational wavenumbers, cm⁻¹: 13, 34, 71, 102, 111, 141, 166, 205, 245, 286, 326, 416, 438, 442, 539, 622, 626, 684, 708, 892, 936, 992, 1001, 1046, 1131, 1150, 1177, 1188, 1193, 1205, 1240, 1256, 1275, 1304, 1318, 1376, 1421, 1444, 1483, 1502, 1509, 1512, 1528, 3004, 3014, 3058, 3066, 3070, 3122, 3132, 3149
Zero-point energy: 3.773 eV
Entropy at 298.15 K (vibrations below 60 cm^-1 counted as 60): 467.0 J/(mol K)
Rotational constants (GHz): 0.825, 0.507, 0.350

## COC[C@H](Br)[N+](=O)[O-], C3H6BrNO3

Vibrational wavenumbers, cm⁻¹: 50, 59, 114, 132, 173, 222, 293, 320, 364, 552, 641, 686, 828, 891, 996, 1043, 1124, 1176, 1190, 1211, 1245, 1262, 1330, 1385, 1424, 1481, 1502, 1505, 1519, 1632, 3009, 3017, 3068, 3075, 3158, 3180
Zero-point energy: 2.781 eV
Entropy at 298.15 K (vibrations below 60 cm^-1 counted as 60): 405.4 J/(mol K)
Rotational constants (GHz): 1.949, 0.894, 0.689